## Computed heats of reaction (isolated molecules, 298.15 K, from a machine-learned potential, ±0.03 eV)

reaction: heat of reaction (eV)
- CC(=O)OC1CCC(N)C1 + Br -> CC(=O)OC1CCC(Br)C1 + N: -0.204
- O=C(CCl)OC1CCC(Br)C1 + Cl -> CC(=O)OC1CCC(Br)C1 + ClCl: 0.994
- CC(=O)OC1CC=CC1 + Br -> CC(=O)OC1CCC(Br)C1: -0.699
- CC(=O)OC1CCC(Cl)C1 + Br -> CC(=O)OC1CCC(Br)C1 + Cl: -0.077
- CC + O=COC1CCC(Br)C1 -> CC(=O)OC1CCC(Br)C1 + C: -0.433
- CC(=O)OC1(Cl)CCC(Br)C1 + Cl -> CC(=O)OC1CCC(Br)C1 + ClCl: 1.237
- CC(=O)OC1C=CCC1 + Br -> CC(=O)OC1CCC(Br)C1: -0.705
- CC(=O)O + OC1CCC(Br)C1 -> CC(=O)OC1CCC(Br)C1 + O: -0.159